**Bonds broken and formed, computed (gas phase, 298.15 K, bond dissociation enthalpies in kcal/mol, ±0.5 kcal/mol)**

CCc1cccnc1C + chlorine, ClCl -> hydrogen chloride, Cl + CCc1cc(Cl)cnc1C; broken H-C in CCc1cccnc1C 113.2, Cl-Cl in chlorine, ClCl 57.8; formed H-Cl in hydrogen chloride, Cl 103.0, C-Cl in CCc1cc(Cl)cnc1C 96.8; ΔH 171.0 - 199.8 = -28.8 kcal/mol

CCc1ncccc1F + water, O -> OCc1ncccc1F + methane, C; broken C-C in CCc1ncccc1F 78.8, O-H in water, O 118.6; formed C-O in OCc1ncccc1F 84.1, C-H in methane, C 104.7; ΔH 197.4 - 188.8 = 8.6 kcal/mol